Bond strengths (calculated, gas phase, 298.15 K, some bonds left out, from a machine-learned potential, ±0.5 kcal/mol):

N#CCBC1CO1:

bond: radicals formed | bond dissociation enthalpy (kcal/mol)
- C-C: [C]#N + [CH2]BC1CO1 | 114.1
- C-B: [CH2]C#N + [BH]C1CO1 | 98.7
- C-B: [BH]CC#N + [CH]1CO1 | 110.2
- C-H: N#C[CH]BC1CO1 + hydrogen atom ([H]) | 89.2
- B-H: N#CC[B]C1CO1 + hydrogen atom ([H]) | 105.9
- C-H: N#CCB[C]1CO1 + hydrogen atom ([H]) | 85.6
- C-H: N#CCBC1[CH]O1 + hydrogen atom ([H]) | 102.7

O=C(C=C(O)c1ccc(F)cc1)CC1CCC1:

- C-C: O=[C]CC1CCC1 + [CH]=C(O)c1ccc(F)cc1 | 110.1
- C-O: O=C(C=[C]c1ccc(F)cc1)CC1CCC1 + hydroxyl radical ([OH]) | 114.4
- C-F: O=C(C=C(O)c1cc[c]cc1)CC1CCC1 + fluorine atom ([F]) | 126.7
- C-C: O=[C]C=C(O)c1ccc(F)cc1 + [CH2]C1CCC1 | 88.1
- C-C: [CH2]C(=O)C=C(O)c1ccc(F)cc1 + [CH]1CCC1 | 84.5
- C-H: O=C([C]=C(O)c1ccc(F)cc1)CC1CCC1 + hydrogen atom ([H]) | 115.4
- O-H: [O]C(=CC(=O)CC1CCC1)c1ccc(F)cc1 + hydrogen atom ([H]) | 95.6
- C-H: O=C(C=C(O)c1[c]cc(F)cc1)CC1CCC1 + hydrogen atom ([H]) | 112.4
- C-H: O=C(C=C(O)c1c[c]c(F)cc1)CC1CCC1 + hydrogen atom ([H]) | 115.3
- C-H: O=C([CH]C1CCC1)C=C(O)c1ccc(F)cc1 + hydrogen atom ([H]) | 90.1
- C-H: O=C(C=C(O)c1ccc(F)cc1)C[C]1CCC1 + hydrogen atom ([H]) | 97.8
- C-H: O=C(C=C(O)c1ccc(F)cc1)CC1[CH]CC1 + hydrogen atom ([H]) | 100.3
- C-H: O=C(C=C(O)c1ccc(F)cc1)CC1C[CH]C1 + hydrogen atom ([H]) | 100.0

CCN1CC(C(C)(C)C)CC1=O:

- C-C: methyl radical ([CH3]) + [CH2]N1CC(C(C)(C)C)CC1=O | 82.5
- C-N: ethyl radical ([CH2]C) + CC(C)(C)C1C[N]C(=O)C1 | 94.5
- C-C: CCN1C[CH]CC1=O + tert-butyl radical (C[C](C)C) | 84.0
- C-C: CCN1CC([C](C)C)CC1=O + methyl radical ([CH3]) | 86.7
- C-H: [CH2]CN1CC(C(C)(C)C)CC1=O + hydrogen atom ([H]) | 101.9
- C-H: C[CH]N1CC(C(C)(C)C)CC1=O + hydrogen atom ([H]) | 92.6
- C-H: CCN1[CH]C(C(C)(C)C)CC1=O + hydrogen atom ([H]) | 91.3
- C-H: CCN1C[C](C(C)(C)C)CC1=O + hydrogen atom ([H]) | 95.8
- C-H: [CH2]C(C)(C)C1CC(=O)N(CC)C1 + hydrogen atom ([H]) | 101.6
- C-H: CCN1CC(C(C)(C)C)[CH]C1=O + hydrogen atom ([H]) | 94.6

NCc1ncccc1[N+](=O)[O-]:

- C-N: amino radical ([NH2]) + [CH2]c1ncccc1[N+](=O)[O-] | 75.5
- C-C: [CH2]N + O=[N+]([O-])c1[c]nccc1 | 92.6
- N-H: [NH]Cc1ncccc1[N+](=O)[O-] + hydrogen atom ([H]) | 100.6
- C-H: N[CH]c1ncccc1[N+](=O)[O-] + hydrogen atom ([H]) | 73.1
- C-H: NCc1n[c]ccc1[N+](=O)[O-] + hydrogen atom ([H]) | 107.9
- C-H: NCc1nc[c]cc1[N+](=O)[O-] + hydrogen atom ([H]) | 114.2
- C-H: NCc1ncc[c]c1[N+](=O)[O-] + hydrogen atom ([H]) | 114.8
- C-N: NCc1[c]cccn1 + O=[N+][O-] | 70.0

Nc1ccc([N+](=O)[O-])[nH]1:

- C-N: amino radical ([NH2]) + O=[N+]([O-])c1cc[c][nH]1 | 110.5
- N-H: [NH]c1ccc([N+](=O)[O-])[nH]1 + hydrogen atom ([H]) | 81.2
- C-H: Nc1[c]cc([N+](=O)[O-])[nH]1 + hydrogen atom ([H]) | 120.4
- C-H: Nc1c[c]c([N+](=O)[O-])[nH]1 + hydrogen atom ([H]) | 121.4
- N-H: NC1=CC=C([N+](=O)[O-])[N]1 + hydrogen atom ([H]) | 81.7
- C-N: Nc1cc[c][nH]1 + O=[N+][O-] | 82.7

C#Cc1nc(CC)cc(S(C)(=O)=O)n1:

- C-C: [C]#C + CCc1cc(S(C)(=O)=O)n[c]n1 | 133.4
- C-C: C#Cc1n[c]cc(S(C)(=O)=O)n1 + ethyl radical ([CH2]C) | 100.9
- C-C: C#Cc1nc([CH2])cc(S(C)(=O)=O)n1 + methyl radical ([CH3]) | 80.5
- C-S: C#Cc1n[c]cc(CC)n1 + C[S](=O)=O | 74.6
- C-S: C#Cc1nc(CC)cc([S](=O)=O)n1 + methyl radical ([CH3]) | 73.8
- C-H: [C]#Cc1nc(CC)cc(S(C)(=O)=O)n1 + hydrogen atom ([H]) | 134.1
- C-H: C#Cc1nc([CH]C)cc(S(C)(=O)=O)n1 + hydrogen atom ([H]) | 87.7
- C-H: C#Cc1nc(C[CH2])cc(S(C)(=O)=O)n1 + hydrogen atom ([H]) | 102.2
- C-H: C#Cc1nc(CC)[c]c(S(C)(=O)=O)n1 + hydrogen atom ([H]) | 116.8
- C-H: C#Cc1nc(CC)cc(S([CH2])(=O)=O)n1 + hydrogen atom ([H]) | 104.8

CS(=O)(=O)c1cccc(S(=O)(=O)NCBr)c1:

- C-S: methyl radical ([CH3]) + O=[S](=O)c1cccc(S(=O)(=O)NCBr)c1 | 72.5
- C-S: C[S](=O)=O + O=S(=O)(NCBr)c1c[c]ccc1 | 82.1
- C-S: CS(=O)(=O)c1c[c]ccc1 + O=[S](=O)NCBr | 85.0
- N-S: CS(=O)(=O)c1cccc([S](=O)=O)c1 + [NH]CBr | 75.0
- C-N: CS(=O)(=O)c1cccc(S([NH])(=O)=O)c1 + [CH2]Br | 90.2
- C-Br: [CH2]NS(=O)(=O)c1cccc(S(C)(=O)=O)c1 + bromine atom ([Br]) | 66.3
- C-H: [CH2]S(=O)(=O)c1cccc(S(=O)(=O)NCBr)c1 + hydrogen atom ([H]) | 104.5
- C-H: CS(=O)(=O)c1[c]ccc(S(=O)(=O)NCBr)c1 + hydrogen atom ([H]) | 114.9
- C-H: CS(=O)(=O)c1c[c]cc(S(=O)(=O)NCBr)c1 + hydrogen atom ([H]) | 113.8
- C-H: CS(=O)(=O)c1cc[c]c(S(=O)(=O)NCBr)c1 + hydrogen atom ([H]) | 114.6
- N-H: CS(=O)(=O)c1cccc(S(=O)(=O)[N]CBr)c1 + hydrogen atom ([H]) | 105.4
- C-H: CS(=O)(=O)c1cccc(S(=O)(=O)N[CH]Br)c1 + hydrogen atom ([H]) | 96.5
- C-H: CS(=O)(=O)c1[c]c(S(=O)(=O)NCBr)ccc1 + hydrogen atom ([H]) | 115.2